# Computed geometry of O=S(=O)(Nc1ccnnc1)[C@]12CCNC[C@H]1CC2, C11H16N4O2S (gas phase, Å, at the energy minimum)

Rotational constants (GHz): 0.791, 0.263, 0.253

34
C11H16N4O2S
N 0.3804 3.0210 3.7631
C 0.0370 1.7499 3.9598
N 0.5017 -1.3174 -3.2744
H 0.1514 -2.6709 -0.1508
H 1.7185 0.5698 0.6049
H -0.1728 0.5964 -3.7344
H 2.5373 -1.0390 -1.1543
C -0.7025 0.9780 3.0687
H 0.9941 -3.1971 -2.5235
C 0.5551 -1.9326 -0.8446
H -2.1930 1.5850 0.1668
H 1.4796 -1.0647 -3.3513
H -0.9781 3.4864 0.8475
C -1.0831 1.5953 1.8932
C 0.0983 0.4806 -1.6022
O -1.4979 -1.4182 1.4578
H 0.3724 1.3307 4.8981
O -2.5459 -0.7408 -0.6957
C -0.7051 2.9341 1.7392
N -1.8444 0.9754 0.8920
H 1.0200 -0.8051 1.5007
H -0.9641 -0.0457 3.2842
C -0.2909 -0.1425 -2.9426
H 1.1264 0.8444 -1.6762
C 1.2574 -0.4121 0.5150
H -0.6969 -2.7374 -2.3784
C 0.3266 -2.3686 -2.2819
H 2.5547 -2.2296 0.1607
H -0.5168 1.3581 -1.3886
H -1.3387 -0.4431 -2.9221
C 1.9505 -1.4864 -0.3522
C 0.0425 -0.5156 -0.4390
S -1.5642 -0.5554 0.3235
N -0.0093 3.6172 2.6369